Conformers (computed, isolated molecules, atoms numbered as in the SMILES, hydrogens last, ±0.4 kJ/mol)

CN(C)[C@@H]1C[C@@H](C(C)(C)C)C(=O)O1:

conformer: shape, energy above the lowest (kJ/mol)
1: C1-N2-C4-C5 55°; C5-C6-C7-C8 69°, 0.00
2: C1-N2-C4-C5 -168°; C5-C6-C7-C8 177°, 3.87
3: C1-N2-C4-C5 167°; C5-C6-C7-C8 -52°, 7.70
4: C1-N2-C4-C5 176°; C5-C6-C7-C8 177°, 12.44
5: C1-N2-C4-C5 51°; C5-C6-C7-C8 -170°, 14.02

NC(=O)CCCc1ccco1:

1: H12-N1-C2-O3 -171°; N1-C2-C4-C5 -147°; C2-C4-C5-C6 62°; C4-C5-C6-C7 55°; C5-C6-C7-C8 -116°, 0.00
2: H12-N1-C2-O3 -173°; N1-C2-C4-C5 158°; C2-C4-C5-C6 -66°; C4-C5-C6-C7 -176°; C5-C6-C7-C8 -112°, 4.85
3: H12-N1-C2-O3 173°; N1-C2-C4-C5 -96°; C2-C4-C5-C6 -64°; C4-C5-C6-C7 -63°; C5-C6-C7-C8 102°, 4.99
4: H12-N1-C2-O3 13°; N1-C2-C4-C5 120°; C2-C4-C5-C6 -91°; C4-C5-C6-C7 53°; C5-C6-C7-C8 -122°, 5.56
5: H12-N1-C2-O3 -6°; N1-C2-C4-C5 -171°; C2-C4-C5-C6 -178°; C4-C5-C6-C7 -60°; C5-C6-C7-C8 116°, 5.80

C#CCC(=C)/C=C\N(C)C:

1: C2-C3-C4-C5 14°; C3-C4-C6-C7 45°; C6-C7-N8-C9 -177°, 0.00
2: C2-C3-C4-C5 1°; C3-C4-C6-C7 152°; C6-C7-N8-C9 -46°, 0.26
3: C2-C3-C4-C5 115°; C3-C4-C6-C7 132°; C6-C7-N8-C9 -7°, 0.92

O=C(Nc1cc[nH]n1)N[C@@H]1C[C@@H]2NCCC[C@@H]2CCN1:

1: O1-C2-N3-C4 7°; C2-N3-C4-C5 -7°; O1-C2-N9-C10 -148°; C2-N9-C10-C11 53°; C11 on C12 axial; C18 on C17 equatorial; hydrogen bond N3-H···N20 2.02 Å, 0.00
2: O1-C2-N3-C4 176°; C2-N3-C4-C5 -179°; O1-C2-N9-C10 -9°; C2-N9-C10-C11 -82°; C11 on C12 equatorial; C18 on C17 axial; hydrogen bond N9-H···N8 1.97 Å, 2.00
3: O1-C2-N3-C4 1°; C2-N3-C4-C5 -4°; O1-C2-N9-C10 10°; C2-N9-C10-C11 -168°; C11 on C12 axial; C18 on C17 equatorial, 4.38
4: O1-C2-N3-C4 -1°; C2-N3-C4-C5 -3°; O1-C2-N9-C10 9°; C2-N9-C10-C11 -172°; C11 on C12 equatorial; C18 on C17 axial, 4.46
5: O1-C2-N3-C4 177°; C2-N3-C4-C5 52°; O1-C2-N9-C10 14°; C2-N9-C10-C11 -170°; C11 on C12 axial; C18 on C17 equatorial, 10.54

O=C(Nc1cc[nH]n1)N[C@@H]1C[C@@H]2NCCC[C@H]2CCN1:

1: O1-C2-N3-C4 4°; C2-N3-C4-C5 -7°; O1-C2-N9-C10 12°; C2-N9-C10-C11 -80°; C11 on C12 equatorial; C18 on C17 equatorial, 0.00
2: O1-C2-N3-C4 -1°; C2-N3-C4-C5 -1°; O1-C2-N9-C10 7°; C2-N9-C10-C11 -170°; C11 on C12 equatorial; C18 on C17 equatorial, 1.29
3: O1-C2-N3-C4 -174°; C2-N3-C4-C5 177°; O1-C2-N9-C10 13°; C2-N9-C10-C11 -161°; C11 on C12 equatorial; C18 on C17 equatorial; hydrogen bond N9-H···N8 1.94 Å, 2.42
4: O1-C2-N3-C4 4°; C2-N3-C4-C5 -3°; O1-C2-N9-C10 -152°; C2-N9-C10-C11 52°; C11 on C12 equatorial; C18 on C17 equatorial; hydrogen bond N3-H···N20 2.06 Å, 3.44
5: O1-C2-N3-C4 -3°; C2-N3-C4-C5 12°; O1-C2-N9-C10 -13°; C2-N9-C10-C11 -77°; C11 on C12 equatorial; C18 on C17 equatorial, 4.47

O=C(Nc1cc[nH]n1)N[C@@H]1C[C@H]2NCCC[C@@H]2CCN1:

1: O1-C2-N3-C4 -180°; C2-N3-C4-C5 -178°; O1-C2-N9-C10 -1°; C2-N9-C10-C11 -161°; C11 on C12 equatorial; C18 on C17 equatorial; hydrogen bond N9-H···N8 1.95 Å, 0.00
2: O1-C2-N3-C4 176°; C2-N3-C4-C5 180°; O1-C2-N9-C10 -9°; C2-N9-C10-C11 -82°; C11 on C12 equatorial; C18 on C17 equatorial; hydrogen bond N9-H···N8 1.97 Å, 5.82
3: O1-C2-N3-C4 -173°; C2-N3-C4-C5 175°; O1-C2-N9-C10 9°; C2-N9-C10-C11 -77°; C11 on C12 equatorial; C18 on C17 equatorial; hydrogen bond N9-H···N8 1.99 Å, 6.82
4: O1-C2-N3-C4 -1°; C2-N3-C4-C5 -2°; O1-C2-N9-C10 8°; C2-N9-C10-C11 -171°; C11 on C12 equatorial; C18 on C17 equatorial, 6.82
5: O1-C2-N3-C4 -175°; C2-N3-C4-C5 175°; O1-C2-N9-C10 1°; C2-N9-C10-C11 -162°; hydrogen bond N9-H···N8 1.96 Å, 13.84